Relaxed molecules, calculated positions (Å). Atoms in no particular order

atom x y z
H1 0.744 1.095 2.553
H2 -1.487 0.311 -0.694
C3 0.216 -2.980 -1.508
H4 0.464 1.492 -0.499
C5 -0.960 -0.609 -0.901
N6 -0.622 -2.457 -2.408
H7 1.701 3.126 1.399
C8 0.253 -0.519 1.312
O9 -0.427 3.712 1.529
H10 0.338 -1.197 2.154
C11 0.502 0.774 1.546
H12 1.198 -2.860 0.395
H13 0.666 -3.927 -1.773
C14 0.514 -2.382 -0.293
O15 1.741 2.597 0.592
N16 -0.612 2.788 0.756
H17 -1.886 -0.890 -2.816
O18 -1.662 2.515 0.204
C19 -1.195 -1.294 -2.088
C20 -0.069 -1.153 0.024
C21 0.582 1.856 0.516

Bonds of each atom but hydrogen, with their lengths:
C3: N6 1.336, H13 1.081, C14 1.387
C5: H2 1.080, C19 1.390, C20 1.395
N6: C3 1.336, C19 1.335
C8: H10 1.084, C11 1.337, C20 1.471
O9: N16 1.219
C11: H1 1.084, C8 1.337, C21 1.496
C14: C3 1.387, H12 1.082, C20 1.397
O15: H7 0.966, C21 1.378
N16: O9 1.219, O18 1.217, C21 1.534
O18: N16 1.217
C19: C5 1.390, N6 1.335, H17 1.082
C20: C5 1.395, C8 1.471, C14 1.397
C21: H4 1.085, C11 1.496, O15 1.378, N16 1.534

Double bonds: C8=C11, N16=O18
Aromatic bonds: C3:N6, C3:C14, C5:C19, C5:C20, N6:C19, C14:C20

SMILES: O=[N+]([O-])[C@@H](O)/C=C\c1ccncc1

Atoms in the order of the SMILES: O18, N16, O9, C21, O15, C11, C8, C20, C14, C3, N6, C19, C5

---

atom x y z
C1 -0.053 2.368 -2.578
H2 0.391 -5.334 -0.480
C3 0.370 -4.529 0.240
H4 0.287 -1.657 2.822
C5 0.189 -4.806 1.593
C6 0.676 0.361 1.240
H7 1.522 0.219 1.914
C8 -1.756 3.836 -1.440
H9 0.095 3.098 -3.372
C10 0.523 -3.217 -0.183
H11 0.909 2.502 1.275
H12 1.581 1.744 -0.157
C13 0.749 1.704 0.545
H14 -0.232 0.301 1.840
C15 0.496 -2.171 0.741
O16 0.821 -0.558 -0.948
H17 0.664 -2.978 -1.228
O18 -1.581 1.492 0.100
H19 -0.848 1.686 -2.877
H20 -2.559 3.142 -1.679
C21 -0.446 3.082 -1.280
H22 -1.673 4.567 -2.244
H23 -2.029 4.359 -0.525
H24 0.016 -3.984 3.568
C25 0.313 -2.455 2.094
H26 0.858 1.784 -2.462
H27 0.356 3.775 -1.010
C28 0.670 -0.776 0.238
H29 0.068 -5.829 1.923
C30 -0.537 2.038 -0.185
C31 0.159 -3.770 2.518

Bonds of each atom but hydrogen, with their lengths:
C1: H9 1.089, H19 1.089, C21 1.533, H26 1.088
C3: H2 1.080, C5 1.393, C10 1.387
C5: C3 1.393, H29 1.082, C31 1.389
C6: H7 1.091, C13 1.514, H14 1.090, C28 1.516
C8: H20 1.088, C21 1.520, H22 1.090, H23 1.089
C10: C3 1.387, C15 1.396, H17 1.081
C13: C6 1.514, H11 1.093, H12 1.089, C30 1.516
C15: C10 1.396, C25 1.395, C28 1.493
O16: C28 1.215
O18: C30 1.212
C21: C1 1.533, C8 1.520, H27 1.094, C30 1.516
C25: H4 1.080, C15 1.395, C31 1.390
C28: C6 1.516, C15 1.493, O16 1.215
C30: C13 1.516, O18 1.212, C21 1.516
C31: C5 1.389, H24 1.081, C25 1.390

Double bonds: O16=C28, O18=C30
Aromatic bonds: C3:C5, C3:C10, C5:C31, C10:C15, C15:C25, C25:C31

SMILES: CC(C)C(=O)CCC(=O)c1ccccc1

Atoms in the order of the SMILES: C8, C21, C1, C30, O18, C13, C6, C28, O16, C15, C10, C3, C5, C31, C25